Enthalpies of isomers (calculated, gas phase, 298.15 K)

**C3H6N2O2S (±0.008 eV)**

isomer: relative enthalpy (eV)
CS[C@H]1N[C@@H]1[N+](=O)[O-]: 0.000
CS[C@H]1N[C@H]1[N+](=O)[O-]: 0.094

**C7H11NO4 (±0.01 eV)**

CC(=O)OC/C=N/COC(C)=O: 0.000
CC(=O)OC/C=N\COC(C)=O: 0.169

**C3H6FN (±0.007 eV)**

NC/C=C\F: 0.000
NC/C=C/F: 0.006

**C9H14N4OS (±0.011 eV)**

CC(=O)[C@H]1C[C@@H](Cc2nnn[nH]2)CCS1: 0.000
CC(=O)[C@H]1C[C@H](Cc2nnn[nH]2)CCS1: 0.165

**C8H9NO3 (±0.02 eV)**

CC(=O)CC(=O)C(=O)CCC#N: 0.000
NCC(=O)C(=O)Cc1ccco1: 0.616
N#CCCC(=O)C(=O)C[C@H]1CO1: 1.281

**C2H2N4O2 (±0.008 eV)**

O/N=C/c1nnon1: 0.000
O/N=C\c1nnon1: 0.067

**C9H8N2O3 (±0.01 eV)**

O=C(/C=C/[N+](=O)[O-])Cc1ccncc1: 0.000
O=C(/C=C\[N+](=O)[O-])Cc1ccncc1: 0.112

**C12H23N (±0.01 eV)**

C1CC[C@H]2CCCCNC[C@H]2CC1: 0.000
C1CC[C@H]2CCCCNC[C@@H]2CC1: 0.055